Calculated conformers (gas phase, atoms numbered as in the SMILES, hydrogens last, ±0.1 kcal/mol)

O=C(O)[C@@H]1COC(=O)[C@@H]1Oc1ccccc1:

| conformer | shape | ΔE (kcal/mol) |
| --- | --- | --- |
| 1 | O1-C2-O3-H17 0°; O1-C2-C4-C5 174°; C7-C9-O10-C11 91°; C9-O10-C11-C12 160° | 0.00 |
| 2 | O1-C2-O3-H17 3°; O1-C2-C4-C5 32°; C7-C9-O10-C11 94°; C9-O10-C11-C12 153° | 1.08 |
| 3 | O1-C2-O3-H17 3°; O1-C2-C4-C5 22°; C7-C9-O10-C11 160°; C9-O10-C11-C12 -176° | 1.21 |
| 4 | O1-C2-O3-H17 -1°; O1-C2-C4-C5 168°; C7-C9-O10-C11 101°; C9-O10-C11-C12 -113° | 1.23 |

O=C(O)[C@H]1COC(=O)[C@H]1c1ccc(Cl)cc1:

| conformer | shape | ΔE (kcal/mol) |
| --- | --- | --- |
| 1 | O1-C2-O3-H17 -2°; O1-C2-C4-C5 -8°; C7-C9-C10-C11 31° | 0.00 |
| 2 | O1-C2-O3-H17 -3°; O1-C2-C4-C5 -31°; C7-C9-C10-C11 -149° | 0.57 |
| 3 | O1-C2-O3-H17 1°; O1-C2-C4-C5 172°; C7-C9-C10-C11 23° | 0.80 |
| 4 | O1-C2-O3-H17 -178°; O1-C2-C4-C5 142°; C7-C9-C10-C11 34° | 6.05 |
| 5 | O1-C2-O3-H17 170°; O1-C2-C4-C5 69°; C7-C9-C10-C11 153° | 7.40 |

O=C(O)[C@H]1COC(=O)[C@H]1c1ccccc1:

| conformer | shape | ΔE (kcal/mol) |
| --- | --- | --- |
| 1 | O1-C2-O3-H16 -2°; O1-C2-C4-C5 -8°; C7-C9-C10-C11 -150° | 0.00 |
| 2 | O1-C2-O3-H16 -3°; O1-C2-C4-C5 -30°; C7-C9-C10-C11 -148° | 0.79 |
| 3 | O1-C2-O3-H16 2°; O1-C2-C4-C5 170°; C7-C9-C10-C11 24° | 0.85 |
| 4 | O1-C2-O3-H16 -168°; O1-C2-C4-C5 -1°; C7-C9-C10-C11 29° | 4.93 |

O=C(O)C[C@@H]1C(=O)OC[C@H]1[SiH3]:

| conformer | shape | ΔE (kcal/mol) |
| --- | --- | --- |
| 1 | O1-C2-O3-H12 0°; O1-C2-C4-C5 4°; C2-C4-C5-C6 -165° | 0.00 |
| 2 | O1-C2-O3-H12 -1°; O1-C2-C4-C5 3°; C2-C4-C5-C6 59° | 1.08 |
| 3 | O1-C2-O3-H12 -1°; O1-C2-C4-C5 -133°; C2-C4-C5-C6 -175° | 1.70 |
| 4 | O1-C2-O3-H12 1°; O1-C2-C4-C5 -33°; C2-C4-C5-C6 -74° | 1.80 |
| 5 | O1-C2-O3-H12 178°; O1-C2-C4-C5 -121°; C2-C4-C5-C6 -83°; hydrogen bond O3-H···O7 1.77 Å | 2.11 |

O=C(O)C[C@@H]1COC(=O)[C@@H]1B(O)O:

| conformer | shape | ΔE (kcal/mol) |
| --- | --- | --- |
| 1 | O1-C2-O3-H14 0°; O1-C2-C4-C5 -73°; C2-C4-C5-C6 -176°; C8-C10-B11-O12 167°; C10-B11-O12-H21 4°; hydrogen bond O12-H···O1 1.86 Å | 0.00 |
| 2 | O1-C2-O3-H14 -175°; O1-C2-C4-C5 13°; C2-C4-C5-C6 -179°; C8-C10-B11-O12 37°; C10-B11-O12-H21 -6°; hydrogen bond O12-H···O9 2.04 Å | 2.97 |
| 3 | O1-C2-O3-H14 -2°; O1-C2-C4-C5 87°; C2-C4-C5-C6 177°; C8-C10-B11-O12 100°; C10-B11-O12-H21 -175° | 5.69 |
| 4 | O1-C2-O3-H14 0°; O1-C2-C4-C5 87°; C2-C4-C5-C6 -62°; C8-C10-B11-O12 126°; C10-B11-O12-H21 -178° | 6.21 |

O=C(O)C[C@@H]1COC(=O)[C@H]1C(F)(F)F:

| conformer | shape | ΔE (kcal/mol) |
| --- | --- | --- |
| 1 | O1-C2-O3-H15 0°; O1-C2-C4-C5 1°; C2-C4-C5-C6 -64°; C8-C10-C11-F12 -67° | 0.00 |
| 2 | O1-C2-O3-H15 1°; O1-C2-C4-C5 2°; C2-C4-C5-C6 64°; C8-C10-C11-F12 -66° | 0.18 |
| 3 | O1-C2-O3-H15 0°; O1-C2-C4-C5 -3°; C2-C4-C5-C6 -69°; C8-C10-C11-F12 178° | 0.29 |
| 4 | O1-C2-O3-H15 0°; O1-C2-C4-C5 -3°; C2-C4-C5-C6 -179°; C8-C10-C11-F12 176° | 1.03 |